## Computed enthalpies of isomers (gas phase, 298.15 K)

### C12H21N5O2S (±0.9 kcal/mol)

isomer: relative enthalpy (kcal/mol)
CC[C@@]1(Oc2nc(C(N)=O)ns2)CCCN(C)[C@@H](N)C1: 0.0
CN[C@@H]1CCC[C@H]([C@@H](OC(N)=O)c2cc[nH]n2)SCN1: 8.1
O=S(=O)(N[C@@]12CCCCC[C@@H]1CCCC2)c1nn[nH]n1: 38.0
NN[C@@H](CC(=O)C1CCSCC1)Nc1c[nH]nc1CO: 43.6
CCONCN(C)c1nccn1CS[C@@H]1N[C@@H]1C(C)=O: 78.8

### C12H13NO (±0.2 kcal/mol)

C=C(C)CC(=O)/C=C/c1ccncc1: 0.0
C=C(C)CC(=O)/C=C\c1ccncc1: 4.7